## Calculated isomers (isolated molecules, 298.15 K)

### C5H9N5O3S (±0.6 kcal/mol)

isomer,ΔH relative to the lowest isomer listed (kcal/mol)
C[C@@H](Oc1ncnc(N)n1)S(N)(=O)=O,0.0
CNc1ncnc(OCS(N)(=O)=O)n1,11.0

### C11H16N2O3 (±0.7 kcal/mol)

isomer,ΔH relative to the lowest isomer listed (kcal/mol)
CC(=O)[C@@H]1CC[C@H](C#N)[C@@](CN)(C(=O)O)C1,0.0
COC(=O)O[C@@H](c1ncc[nH]1)C1CCCC1,6.4
N[C@@H](CCO)C(=O)NCOc1ccccc1,15.6
COc1ccc(CNC(=O)[C@@H](N)CO)cc1,17.3
COC(=O)c1cc(NO)nc(C(C)(C)C)c1,37.7
CO[C@@H](C)Oc1c(C=O)ncnc1C(C)C,37.8

### C7H6F3NO (±0.2 kcal/mol)

isomer,ΔH relative to the lowest isomer listed (kcal/mol)
N#CCC(=O)/C=C/CC(F)(F)F,0.0
N#CCC(=O)/C=C\CC(F)(F)F,0.7

### C7H10O4 (±0.5 kcal/mol)

isomer,ΔH relative to the lowest isomer listed (kcal/mol)
C=C[C@@H](CC(=O)OC)C(=O)O,0.0
CC(=O)O[C@@H]1CC[C@@H](O)C1=O,1.2
O=C[C@@H]1CCC[C@H](C(=O)O)O1,4.6
O=C(O)C/C=C/C(=O)CCO,6.6
O=C(O)CC(=O)/C=C/CCO,8.9
C=CC[C@@H](O)C(=O)CC(=O)O,8.9
C=C[C@@H](OC(C)=O)C(=O)OC,9.5
COC[C@@H](C=O)/C=C\C(=O)O,24.7
CC#C[C@@H](O)[C@@H](O)CC(=O)O,28.9
COCC(=O)/C=C/C(=O)OC,32.0
CO/C=C/C(=O)OC[C@@H]1CO1,50.6
C#CCOC(=O)OCCOC,58.8

### C15H18O3 (±0.3 kcal/mol)

isomer,ΔH relative to the lowest isomer listed (kcal/mol)
COc1ccc([C@@H]2C(=O)OC[C@H]2C2CCC2)cc1,0.0
COc1ccc([C@@H]2C(=O)OC[C@@H]2C2CCC2)cc1,0.5

### C10H17N3O2 (±0.2 kcal/mol)

isomer,ΔH relative to the lowest isomer listed (kcal/mol)
NC(=O)N1CNC[C@@H]2CC[C@@H]3O[C@@H]3C[C@@H]21,0.0
NC(=O)N1CNC[C@@H]2CC[C@@H]3O[C@H]3C[C@H]21,18.3
NC(=O)N1CNC[C@@H]2CC[C@H]3O[C@@H]3C[C@@H]21,19.0
NC(=O)N1CNC[C@@H]2CC[C@@H]3O[C@H]3C[C@@H]21,20.4